Distorted molecules: calculated positions (Å) and forces (meV/Å, ±9); atoms in the order of the SMILES, hydrogens last

## C[S@@](=O)[SiH2]COC(F)(F)F

Energy above the relaxed shape: 1869 meV

atom x y z Fx Fy Fz
C1 -0.252 0.959 -2.176 2049 -604 1720
S2 -0.724 2.122 -0.747 -1436 -616 -3321
O3 -2.101 1.584 -0.414 422 342 824
Si4 0.675 1.457 0.710 -755 1916 1200
C5 0.051 -0.164 1.219 481 59 2063
O6 0.536 -1.135 0.224 -2339 -1147 4600
C7 0.187 -2.455 0.797 -3113 3095 -5086
F8 0.761 -2.790 1.858 681 -272 2014
F9 -1.228 -2.647 0.872 2774 871 822
F10 0.530 -3.135 -0.228 982 -2926 -1051
H11 -0.818 1.027 -3.070 -1283 505 -246
H12 0.778 1.233 -2.521 -498 -504 651
H13 -0.321 -0.092 -1.728 239 1508 -805
H14 0.297 2.590 1.743 711 -1250 -692
H15 1.999 1.500 0.151 670 54 -75
H16 -1.051 -0.034 1.389 668 -696 -889
H17 0.444 -0.328 2.299 -254 -334 -1729

## O=P(O)(O)c1cccc(CCc2ccccc2)c1

Energy above the relaxed shape: 3207 meV

atom x y z Fx Fy Fz
O1 -0.876 2.154 -2.703 -3475 -1600 3129
P2 -1.926 1.601 -1.670 6193 3675 -1968
O3 -2.374 0.178 -1.900 -680 -3674 -599
O4 -3.275 2.394 -1.629 -494 1168 -665
C5 -1.192 1.559 0.016 2347 141 -2671
C6 -1.929 1.799 1.122 -362 -97 -118
C7 -1.339 1.669 2.347 398 -226 1289
C8 -0.005 1.274 2.384 -2224 635 3692
C9 0.751 1.137 1.307 5271 -1659 -326
C10 2.223 0.580 1.346 -7962 -2796 6604
C11 2.132 -0.975 1.407 1836 2120 849
C12 1.426 -1.522 0.301 1061 -701 -4485
C13 2.038 -1.514 -1.068 -2200 -527 855
C14 1.333 -1.964 -2.171 -1962 352 3909
C15 -0.048 -2.402 -1.938 2807 -672 -5811
C16 -0.584 -2.565 -0.782 -1343 1747 6613
C17 0.179 -1.988 0.387 -3592 -1903 482
C18 0.247 1.289 0.113 -4435 955 -4202
H19 -1.702 -0.554 -1.882 -711 1181 60
H20 -3.221 3.187 -2.224 25 -1167 847
H21 -2.939 2.035 0.957 -1257 352 315
H22 -1.895 1.822 3.279 270 -83 -435
H23 0.386 1.090 3.362 464 -55 450
H24 2.580 0.975 2.227 1595 568 1840
H25 2.717 0.780 0.597 4865 2663 -7538
H26 1.708 -1.284 2.304 -985 -398 1674
H27 3.154 -1.288 1.468 687 -552 -266
H28 2.965 -1.049 -1.237 1260 301 119
H29 1.722 -1.885 -3.119 698 36 -1968
H30 -0.562 -2.780 -2.825 -25 233 112
H31 -1.650 -2.854 -0.581 1303 31 -431
H32 -0.350 -1.971 1.399 780 -98 -1471
H33 0.820 1.174 -0.802 -154 51 110

## CC(=O)O/C=C\[C@@H]1C[C@H]1C=O

Energy above the relaxed shape: 3973 meV

atom x y z Fx Fy Fz
C1 0.423 3.766 0.424 -1513 -2 -433
C2 -0.733 3.057 -0.215 -6340 -3658 -1939
O3 -1.905 3.321 -0.616 5489 389 1889
O4 -0.483 1.515 -0.345 9958 9960 5334
C5 -1.248 0.690 -0.718 -7936 -384 -3973
C6 -1.045 -0.550 -0.782 1668 -8094 115
C7 0.306 -1.212 -0.238 -5318 4338 -213
C8 0.714 -2.349 -0.849 3340 -5936 -6683
C9 0.136 -2.626 0.394 -394 350 5788
C10 1.065 -2.604 1.626 1402 -1855 864
O11 2.259 -2.244 1.627 -2797 -373 -310
H12 0.072 4.775 0.583 -351 128 795
H13 0.785 3.248 1.341 17 427 -1155
H14 1.064 3.968 -0.411 1332 -658 -75
H15 -2.086 1.174 -1.155 -1687 -381 -472
H16 -1.828 -1.281 -1.221 1457 1473 815
H17 0.986 -0.474 0.108 561 22 797
H18 1.782 -2.674 -0.999 -965 852 360
H19 0.112 -2.835 -1.685 685 1186 857
H20 -0.859 -3.114 0.557 1068 874 -319
H21 0.675 -3.141 2.636 325 1341 -2037

## OCCc1nccc(-c2ccccc2)n1

Energy above the relaxed shape: 1889 meV

atom x y z Fx Fy Fz
O1 -3.548 -0.904 3.211 263 -1960 1634
C2 -2.177 -1.187 3.540 -666 2002 -539
C3 -1.379 -1.458 2.285 2433 -4638 2496
C4 -1.197 -0.360 1.380 1849 -2058 -2106
N5 -2.095 0.541 1.369 -1730 3100 -257
C6 -1.963 1.492 0.428 -1701 508 761
C7 -0.987 1.580 -0.464 3782 -960 -1677
C8 0.005 0.568 -0.404 -1313 -3272 1358
C9 1.109 0.414 -1.363 363 -3604 790
C10 1.612 1.475 -2.037 -272 147 -70
C11 2.638 1.328 -2.902 4324 -1193 -3680
C12 3.309 0.060 -3.155 -5288 1961 4224
C13 2.788 -1.019 -2.394 2850 -805 -2278
C14 1.727 -0.923 -1.569 -1424 3381 688
N15 -0.199 -0.543 0.475 788 3495 -1271
H16 -3.530 -0.170 2.645 141 1595 -1275
H17 -1.735 -0.305 4.028 -105 -92 55
H18 -2.206 -1.956 4.277 201 -840 87
H19 -1.839 -2.378 1.811 427 1174 -3
H20 -0.267 -1.876 2.594 -2619 1079 -638
H21 -2.701 2.241 0.310 -1115 416 581
H22 -0.853 2.304 -1.270 -620 95 567
H23 1.184 2.412 -1.881 -503 1495 173
H24 3.120 2.122 -3.551 -1168 -358 1261
H25 4.128 0.004 -3.732 2563 -285 -2014
H26 3.364 -1.959 -2.555 -923 430 475
H27 1.379 -1.753 -1.031 -538 -811 658

## COc1ccc([C@@H](CC#N)C(=O)O)cc1

Energy above the relaxed shape: 5618 meV

atom x y z Fx Fy Fz
C1 4.162 0.701 0.866 4315 -2890 -3661
O2 3.497 -0.441 0.245 1152 2390 1097
C3 2.232 -0.148 0.172 -6102 -1829 -2209
C4 1.446 0.980 0.631 2005 -350 1335
C5 0.045 0.988 0.674 1065 -5115 -3417
C6 -0.697 -0.137 0.023 3452 5018 2860
C7 -2.145 0.038 -0.107 -236 -3731 1585
C8 -2.542 0.197 -1.483 -6698 9187 1700
C9 -2.094 1.601 -2.044 -11447 -30989 14434
N10 -1.762 2.441 -2.451 11071 28604 -13628
C11 -2.721 -1.313 0.466 52 2163 -3642
O12 -3.082 -2.181 -0.273 -301 -1201 -370
O13 -2.770 -1.338 1.735 -829 -1705 3578
C14 0.091 -1.148 -0.463 -2026 333 -569
C15 1.428 -1.182 -0.524 4251 -596 1450
H16 5.237 0.336 0.644 -1327 1034 1213
H17 4.082 1.594 0.290 -670 614 -310
H18 3.932 0.786 1.856 -571 230 2524
H19 1.995 1.780 1.186 -692 -583 -686
H20 -0.451 1.799 1.008 -1557 2531 1197
H21 -2.560 0.796 0.467 -193 1541 1317
H22 -3.798 0.272 -1.601 3383 -437 389
H23 -2.246 -0.457 -2.069 2786 -6140 -5418
H24 -3.172 -2.226 1.993 769 1495 -369
H25 -0.488 -1.893 -0.896 -555 -1842 -958
H26 1.978 -2.165 -0.869 -1098 2266 561

## Cl[C@@H]1N[C@H]1c1ccco1

Energy above the relaxed shape: 4806 meV

atom x y z Fx Fy Fz
Cl1 2.111 1.842 -2.635 3343 598 -3222
C2 1.258 1.344 -1.398 -9968 3200 3045
N3 1.590 1.627 0.025 -1244 4120 3910
C4 1.185 0.399 -0.318 5648 -7775 -3719
C5 0.040 -0.355 0.073 432 -2797 1822
C6 -0.154 -1.728 0.651 -372 3215 -2238
C7 -1.510 -1.734 1.215 2623 7989 -3531
C8 -1.927 -0.261 0.903 -1819 -1892 1066
O9 -0.955 0.525 0.263 -2688 -3413 2170
H10 0.041 1.650 -1.574 3303 -490 160
H11 0.789 1.961 0.755 2212 159 -2874
H12 2.103 -0.226 -0.652 -1206 -281 1762
H13 0.563 -2.522 0.303 -1004 817 1028
H14 -2.221 -2.454 1.270 -1717 -2094 837
H15 -2.961 0.287 1.044 2457 -1357 -215